## Computed electron affinities of radicals (isolated molecules, 298.15 K, from a machine-learned potential, ±1.8 kJ/mol)

radical: anion; electron affinity (kJ/mol)
[O]C1CCC(Br)C1: [O-]C1CCC(Br)C1; 221